Electron affinities of radicals, computed (isolated molecules, 298.15 K, ±0.5 kcal/mol):

{"radical": "[CH2]C(=O)C1CCCC1O[N+](=O)[O-]", "anion": "[CH2-]C(=O)C1CCCC1O[N+](=O)[O-]", "electron_affinity_kcal_per_mol": 52.9}
{"radical": "[CH2]C(=O)C1CCCC1S", "anion": "[CH2-]C(=O)C1CCCC1S", "electron_affinity_kcal_per_mol": 48.4}
{"radical": "CC(=O)[C]1CCCC1S", "anion": "CC(=O)[C-]1CCCC1S", "electron_affinity_kcal_per_mol": 43.0}
{"radical": "CC(=O)C1CCCC1[S]", "anion": "CC(=O)C1CCCC1[S-]", "electron_affinity_kcal_per_mol": 57.4}
{"radical": "[CH2]C(=O)C1CCCC1S(C)(=O)=O", "anion": "[CH2-]C(=O)C1CCCC1S(C)(=O)=O", "electron_affinity_kcal_per_mol": 58.3}
{"radical": "CC(=O)[C]1CCCC1S(C)(=O)=O", "anion": "CC(=O)[C-]1CCCC1S(C)(=O)=O", "electron_affinity_kcal_per_mol": 53.5}
{"radical": "CC(=O)C1CCC[C]1S(C)(=O)=O", "anion": "CC(=O)C1CCC[C-]1S(C)(=O)=O", "electron_affinity_kcal_per_mol": 48.4}
{"radical": "[CH2]S(=O)(=O)C1CCCC1C(C)=O", "anion": "[CH2-]S(=O)(=O)C1CCCC1C(C)=O", "electron_affinity_kcal_per_mol": 57.7}
{"radical": "[CH2]C(=O)NC1CCCC1C(=O)O", "anion": "[CH2-]C(=O)NC1CCCC1C(=O)O", "electron_affinity_kcal_per_mol": 56.8}
{"radical": "CC(=O)[N]C1CCCC1C(=O)O", "anion": "CC(=O)[N-]C1CCCC1C(=O)O", "electron_affinity_kcal_per_mol": 84.9}
{"radical": "CC(=O)NC1CCC[C]1C(=O)O", "anion": "CC(=O)NC1CCC[C-]1C(=O)O", "electron_affinity_kcal_per_mol": 48.5}
{"radical": "CC(=O)NC1CCCC1C([O])=O", "anion": "CC(=O)NC1CCCC1C(=O)[O-]", "electron_affinity_kcal_per_mol": 92.9}